Calculated bond strengths (gas phase, 298.15 K, ±0.6 kcal/mol)

COC(=O)CS(=O)(=O)NCC(F)(F)F:

bond: radicals formed, bond dissociation enthalpy (kcal/mol)
C-S: [CH2]C(=O)OC + O=[S](=O)NCC(F)(F)F, 69.4
N-S: COC(=O)C[S](=O)=O + [NH]CC(F)(F)F, 77.2
C-O: [CH3] (methyl radical) + [O]C(=O)CS(=O)(=O)NCC(F)(F)F, 91.2
C-N: COC(=O)CS([NH])(=O)=O + [CH2]C(F)(F)F, 91.9
C-C: [CH2]NS(=O)(=O)CC(=O)OC + F[C](F)F, 93.7
C-C: CO[C]=O + [CH2]S(=O)(=O)NCC(F)(F)F, 93.8
C-H: COC(=O)[CH]S(=O)(=O)NCC(F)(F)F + [H] (hydrogen atom), 98.4
C-H: COC(=O)CS(=O)(=O)N[CH]C(F)(F)F + [H] (hydrogen atom), 99.1
C-H: [CH2]OC(=O)CS(=O)(=O)NCC(F)(F)F + [H] (hydrogen atom), 100.4
C-O: C[O] (methoxy radical) + O=[C]CS(=O)(=O)NCC(F)(F)F, 101.8
N-H: COC(=O)CS(=O)(=O)[N]CC(F)(F)F + [H] (hydrogen atom), 105.9
C-F: COC(=O)CS(=O)(=O)NC[C](F)F + [F] (fluorine atom), 127.3

COC(=O)CS(=O)(=O)NCC1CC1:

C-S: [CH2]C(=O)OC + O=[S](=O)NCC1CC1, 69.1
N-S: COC(=O)C[S](=O)=O + [NH]CC1CC1, 78.4
C-N: COC(=O)CS([NH])(=O)=O + [CH2]C1CC1, 90.2
C-O: [CH3] (methyl radical) + [O]C(=O)CS(=O)(=O)NCC1CC1, 90.5
C-H: COC(=O)CS(=O)(=O)N[CH]C1CC1 + [H] (hydrogen atom), 93.8
C-C: CO[C]=O + [CH2]S(=O)(=O)NCC1CC1, 94.6
C-C: [CH2]NS(=O)(=O)CC(=O)OC + [CH]1CC1, 95.2
C-H: COC(=O)[CH]S(=O)(=O)NCC1CC1 + [H] (hydrogen atom), 98.7
C-H: [CH2]OC(=O)CS(=O)(=O)NCC1CC1 + [H] (hydrogen atom), 100.5
C-O: C[O] (methoxy radical) + O=[C]CS(=O)(=O)NCC1CC1, 102.2
N-H: COC(=O)CS(=O)(=O)[N]CC1CC1 + [H] (hydrogen atom), 103.9
C-H: COC(=O)CS(=O)(=O)NC[C]1CC1 + [H] (hydrogen atom), 107.9
C-H: COC(=O)CS(=O)(=O)NCC1[CH]C1 + [H] (hydrogen atom), 109.1

COC(=O)CS(=O)(=O)NCCN:

C-S: [CH2]C(=O)OC + NCCN[S](=O)=O, 68.2
N-S: COC(=O)C[S](=O)=O + [NH]CCN, 78.4
C-C: [CH2]NS(=O)(=O)CC(=O)OC + [CH2]N, 80.0
C-N: [CH2]CNS(=O)(=O)CC(=O)OC + [NH2] (amino radical), 87.9
C-O: [CH3] (methyl radical) + NCCNS(=O)(=O)CC([O])=O, 90.3
C-H: COC(=O)CS(=O)(=O)NC[CH]N + [H] (hydrogen atom), 92.2
C-H: COC(=O)CS(=O)(=O)N[CH]CN + [H] (hydrogen atom), 93.7
C-C: CO[C]=O + [CH2]S(=O)(=O)NCCN, 94.0
C-N: COC(=O)CS([NH])(=O)=O + [CH2]CN, 94.2
C-H: COC(=O)[CH]S(=O)(=O)NCCN + [H] (hydrogen atom), 99.0
C-H: [CH2]OC(=O)CS(=O)(=O)NCCN + [H] (hydrogen atom), 100.1
N-H: COC(=O)CS(=O)(=O)NCC[NH] + [H] (hydrogen atom), 100.9
C-O: C[O] (methoxy radical) + NCCNS(=O)(=O)C[C]=O, 102.0
N-H: COC(=O)CS(=O)(=O)[N]CCN + [H] (hydrogen atom), 104.9